Electron affinities of radicals, calculated (gas phase, 298.15 K, ±0.03 eV):

radical,anion,electron affinity (eV)
CC(=O)OCNS(=O)(=O)c1cccc([NH])c1,CC(=O)OCNS(=O)(=O)c1cccc([NH-])c1,2.471
[CH2]C(=O)OCNS(=O)(=O)c1cccc(C(N)=O)c1,[CH2-]C(=O)OCNS(=O)(=O)c1cccc(C(N)=O)c1,2.481
[CH2]C(=O)OCNS(=O)(=O)c1cccc(C(C)C)c1,[CH2-]C(=O)OCNS(=O)(=O)c1cccc(C(C)C)c1,2.508
[CH2]C(=O)OCNS(=O)(=O)c1cccc(F)c1,[CH2-]C(=O)OCNS(=O)(=O)c1cccc(F)c1,2.528
[CH2]C(=O)OCNS(=O)(=O)c1cccc(Cl)c1,[CH2-]C(=O)OCNS(=O)(=O)c1cccc(Cl)c1,2.535
[CH2]C(=O)OCNS(=O)(=O)c1cccc(N(C)C)c1,[CH2-]C(=O)OCNS(=O)(=O)c1cccc(N(C)C)c1,2.583
[CH2]C(=O)OCNS(=O)(=O)c1cccc(S)c1,[CH2-]C(=O)OCNS(=O)(=O)c1cccc(S)c1,2.601
[CH2]C(=O)OCNS(=O)(=O)c1cccc(N)c1,[CH2-]C(=O)OCNS(=O)(=O)c1cccc(N)c1,2.669
[CH2]C(=O)OCNS(=O)(=O)c1cccc(O)c1,[CH2-]C(=O)OCNS(=O)(=O)c1cccc(O)c1,2.883
CC(=O)OCNS(=O)(=O)c1cccc([S])c1,CC(=O)OCNS(=O)(=O)c1cccc([S-])c1,3.058
CC(=O)OCNS(=O)(=O)c1cccc([O])c1,CC(=O)OCNS(=O)(=O)c1cccc([O-])c1,3.127
CC(=O)OCNS(=O)(=O)c1cccc(C([NH])=O)c1,CC(=O)OCNS(=O)(=O)c1cccc(C([NH-])=O)c1,3.434
CC(=O)OC[N]S(=O)(=O)c1cccc(N)c1,CC(=O)OC[N-]S(=O)(=O)c1cccc(N)c1,3.569
CC(=O)OC[N]S(=O)(=O)c1cccc(N(C)C)c1,CC(=O)OC[N-]S(=O)(=O)c1cccc(N(C)C)c1,3.606
CC(=O)OC[N]S(=O)(=O)c1cccc(O)c1,CC(=O)OC[N-]S(=O)(=O)c1cccc(O)c1,3.667
CC(=O)OC[N]S(=O)(=O)c1cccc(C(C)C)c1,CC(=O)OC[N-]S(=O)(=O)c1cccc(C(C)C)c1,3.703
CC(=O)OC[N]S(=O)(=O)c1cccc(F)c1,CC(=O)OC[N-]S(=O)(=O)c1cccc(F)c1,3.746
CC(=O)OC[N]S(=O)(=O)c1cccc(S)c1,CC(=O)OC[N-]S(=O)(=O)c1cccc(S)c1,3.766
CC(=O)OC[N]S(=O)(=O)c1cccc(Cl)c1,CC(=O)OC[N-]S(=O)(=O)c1cccc(Cl)c1,3.770
CC(=O)OC[N]S(=O)(=O)c1cccc(C(N)=O)c1,CC(=O)OC[N-]S(=O)(=O)c1cccc(C(N)=O)c1,3.872